Bonds broken and formed, calculated (gas phase, 298.15 K, bond dissociation enthalpies in kJ/mol, machine-learned potential, ±2 kJ/mol)

CC(=O)Nc1cocc1F + O → CO + O=CNc1cocc1F; broken C-C in CC(=O)Nc1cocc1F 376.9, O-H in O 496.4; formed C-O in CO 384.1, C-H in O=CNc1cocc1F 400.5; ΔH 873.3 - 784.6 = 88.7 kJ/mol

CC(=O)Nc1cocc1S + CCl → CS + CC(=O)Nc1cocc1Cl; broken S-C in CC(=O)Nc1cocc1S 404.2, C-Cl in CCl 349.7; formed S-C in CS 311.1, C-Cl in CC(=O)Nc1cocc1Cl 427.8; ΔH 753.9 - 738.9 = 15.0 kJ/mol

CC(=O)Oc1cocc1C + N → CN + Cc1cocc1OC=O; broken C-C in CC(=O)Oc1cocc1C 399.2, N-H in N 448.6; formed C-N in CN 352.4, C-H in Cc1cocc1OC=O 418.4; ΔH 847.8 - 770.8 = 77.0 kJ/mol